## Interaction energies, calculated (isolated molecules, molecules kept rigid in the shapes that they have in contact, zero with the same shapes far apart, ±0.1 kcal/mol)

### CSCCCO and water, O, O···H

{"distance_angstrom": 1.46, "interaction_energy_kcal_per_mol": -3.1}
{"distance_angstrom": 1.66, "interaction_energy_kcal_per_mol": -7.8}
{"distance_angstrom": 1.86, "interaction_energy_kcal_per_mol": -8.8}
{"distance_angstrom": 2.06, "interaction_energy_kcal_per_mol": -8.2}
{"distance_angstrom": 2.26, "interaction_energy_kcal_per_mol": -7.2}
{"distance_angstrom": 2.56, "interaction_energy_kcal_per_mol": -5.5}
{"distance_angstrom": 2.86, "interaction_energy_kcal_per_mol": -4.0}
{"distance_angstrom": 3.36, "interaction_energy_kcal_per_mol": -2.4}
{"distance_angstrom": 3.86, "interaction_energy_kcal_per_mol": -1.5}
{"distance_angstrom": 4.86, "interaction_energy_kcal_per_mol": -0.6}
{"distance_angstrom": 5.86, "interaction_energy_kcal_per_mol": -0.3}
{"distance_angstrom": 7.86, "interaction_energy_kcal_per_mol": -0.1}

### CCC(=O)CF and chloroform, ClC(Cl)Cl, C···Cl

{"distance_angstrom": 3.42, "interaction_energy_kcal_per_mol": -2.1}
{"distance_angstrom": 3.62, "interaction_energy_kcal_per_mol": -4.8}
{"distance_angstrom": 3.82, "interaction_energy_kcal_per_mol": -5.4}
{"distance_angstrom": 4.02, "interaction_energy_kcal_per_mol": -5.1}
{"distance_angstrom": 4.22, "interaction_energy_kcal_per_mol": -4.4}
{"distance_angstrom": 4.52, "interaction_energy_kcal_per_mol": -3.4}
{"distance_angstrom": 4.82, "interaction_energy_kcal_per_mol": -2.5}
{"distance_angstrom": 5.32, "interaction_energy_kcal_per_mol": -1.6}
{"distance_angstrom": 5.82, "interaction_energy_kcal_per_mol": -1.0}
{"distance_angstrom": 6.82, "interaction_energy_kcal_per_mol": -0.5}
{"distance_angstrom": 7.82, "interaction_energy_kcal_per_mol": -0.2}
{"distance_angstrom": 9.82, "interaction_energy_kcal_per_mol": -0.1}

### CC#CCF and acetamide, CC(N)=O, C···H

{"distance_angstrom": 2.05, "interaction_energy_kcal_per_mol": -3.8}
{"distance_angstrom": 2.25, "interaction_energy_kcal_per_mol": -6.7}
{"distance_angstrom": 2.45, "interaction_energy_kcal_per_mol": -7.3}
{"distance_angstrom": 2.65, "interaction_energy_kcal_per_mol": -7.0}
{"distance_angstrom": 2.85, "interaction_energy_kcal_per_mol": -6.2}
{"distance_angstrom": 3.15, "interaction_energy_kcal_per_mol": -5.0}
{"distance_angstrom": 3.45, "interaction_energy_kcal_per_mol": -3.9}
{"distance_angstrom": 3.95, "interaction_energy_kcal_per_mol": -2.6}
{"distance_angstrom": 4.45, "interaction_energy_kcal_per_mol": -1.8}
{"distance_angstrom": 5.45, "interaction_energy_kcal_per_mol": -0.9}
{"distance_angstrom": 6.45, "interaction_energy_kcal_per_mol": -0.5}
{"distance_angstrom": 8.45, "interaction_energy_kcal_per_mol": -0.2}

### formamide, NC=O and fluoroform, FC(F)F, O···C

{"distance_angstrom": 2.75, "interaction_energy_kcal_per_mol": -2.5}
{"distance_angstrom": 2.95, "interaction_energy_kcal_per_mol": -5.6}
{"distance_angstrom": 3.15, "interaction_energy_kcal_per_mol": -6.3}
{"distance_angstrom": 3.35, "interaction_energy_kcal_per_mol": -5.9}
{"distance_angstrom": 3.55, "interaction_energy_kcal_per_mol": -5.2}
{"distance_angstrom": 3.85, "interaction_energy_kcal_per_mol": -4.0}
{"distance_angstrom": 4.15, "interaction_energy_kcal_per_mol": -3.0}
{"distance_angstrom": 4.65, "interaction_energy_kcal_per_mol": -1.9}
{"distance_angstrom": 5.15, "interaction_energy_kcal_per_mol": -1.3}
{"distance_angstrom": 6.15, "interaction_energy_kcal_per_mol": -0.6}
{"distance_angstrom": 7.15, "interaction_energy_kcal_per_mol": -0.3}
{"distance_angstrom": 9.15, "interaction_energy_kcal_per_mol": -0.1}

### [SiH3]CCBr and c1cnc[nH]1, Si···N

{"distance_angstrom": 3.17, "interaction_energy_kcal_per_mol": -4.0}
{"distance_angstrom": 3.37, "interaction_energy_kcal_per_mol": -5.3}
{"distance_angstrom": 3.57, "interaction_energy_kcal_per_mol": -5.7}
{"distance_angstrom": 3.77, "interaction_energy_kcal_per_mol": -5.4}
{"distance_angstrom": 3.97, "interaction_energy_kcal_per_mol": -4.9}
{"distance_angstrom": 4.27, "interaction_energy_kcal_per_mol": -4.1}
{"distance_angstrom": 4.57, "interaction_energy_kcal_per_mol": -3.2}
{"distance_angstrom": 5.07, "interaction_energy_kcal_per_mol": -2.1}
{"distance_angstrom": 5.57, "interaction_energy_kcal_per_mol": -1.3}
{"distance_angstrom": 6.57, "interaction_energy_kcal_per_mol": -0.5}
{"distance_angstrom": 7.57, "interaction_energy_kcal_per_mol": -0.2}
{"distance_angstrom": 9.57, "interaction_energy_kcal_per_mol": 0.0}

### NC(=S)CCF and hydrogen chloride, Cl, S···H

{"distance_angstrom": 1.86, "interaction_energy_kcal_per_mol": -3.9}
{"distance_angstrom": 2.06, "interaction_energy_kcal_per_mol": -6.9}
{"distance_angstrom": 2.26, "interaction_energy_kcal_per_mol": -7.6}
{"distance_angstrom": 2.46, "interaction_energy_kcal_per_mol": -7.2}
{"distance_angstrom": 2.66, "interaction_energy_kcal_per_mol": -6.3}
{"distance_angstrom": 2.96, "interaction_energy_kcal_per_mol": -4.9}
{"distance_angstrom": 3.26, "interaction_energy_kcal_per_mol": -3.7}
{"distance_angstrom": 3.76, "interaction_energy_kcal_per_mol": -2.2}
{"distance_angstrom": 4.26, "interaction_energy_kcal_per_mol": -1.3}
{"distance_angstrom": 5.26, "interaction_energy_kcal_per_mol": -0.5}
{"distance_angstrom": 6.26, "interaction_energy_kcal_per_mol": -0.2}
{"distance_angstrom": 8.26, "interaction_energy_kcal_per_mol": 0.0}